Reaction thermochemistry (computed, isolated molecules, 298.15 K, ±2 kJ/mol)

| reaction | ΔH (kJ/mol) | Gibbs energy of reaction (kJ/mol) |
| --- | --- | --- |
| C=CCC(=N)OC + bromine, BrBr → COC(=N)CC(Br)CBr | -117.7 | -68.2 |
| C=CCC(=N)OC + hydrogen chloride, Cl → COC(=N)CC(C)Cl | -71.9 | -26.3 |